## Conformers, calculated (gas phase, atoms numbered as in the SMILES, hydrogens last, machine-learned potential, ±0.1 kcal/mol)

### CC(=O)c1cscc1C(=O)O

conformer,shape,energy above the lowest (kcal/mol)
1,C1-C2-C4-C5 0°; C7-C8-C9-O10 0°; C8-C9-O11-H17 0°; hydrogen bond O11-H···O3 1.62 Å,0.00
2,C1-C2-C4-C5 -138°; C7-C8-C9-O10 -161°; C8-C9-O11-H17 -177°,3.12
3,C1-C2-C4-C5 -29°; C7-C8-C9-O10 -41°; C8-C9-O11-H17 179°,4.47
4,C1-C2-C4-C5 -133°; C7-C8-C9-O10 20°; C8-C9-O11-H17 179°,4.54
5,C1-C2-C4-C5 46°; C7-C8-C9-O10 -146°; C8-C9-O11-H17 -177°,4.59

### CN(C)[C@H](Cl)CCOC(F)(F)F

conformer,shape,energy above the lowest (kcal/mol)
1,C1-N2-C4-Cl5 66°; N2-C4-C6-C7 -168°; C4-C6-C7-O8 61°; C6-C7-O8-C9 179°; C7-O8-C9-F10 60°,0.00
2,C1-N2-C4-Cl5 63°; N2-C4-C6-C7 -57°; C4-C6-C7-O8 -62°; C6-C7-O8-C9 176°; C7-O8-C9-F10 -60°,0.13
3,C1-N2-C4-Cl5 64°; N2-C4-C6-C7 -54°; C4-C6-C7-O8 -174°; C6-C7-O8-C9 180°; C7-O8-C9-F10 -60°,0.80
4,C1-N2-C4-Cl5 65°; N2-C4-C6-C7 -55°; C4-C6-C7-O8 -175°; C6-C7-O8-C9 -104°; C7-O8-C9-F10 176°,1.25
5,C1-N2-C4-Cl5 63°; N2-C4-C6-C7 -58°; C4-C6-C7-O8 84°; C6-C7-O8-C9 -166°; C7-O8-C9-F10 -58°,1.49

### C#CC/C=C/O

conformer,shape,energy above the lowest (kcal/mol)
1,C2-C3-C4-C5 0°; C4-C5-O6-H12 0°,0.00
2,C2-C3-C4-C5 -121°; C4-C5-O6-H12 -1°,0.24
3,C2-C3-C4-C5 0°; C4-C5-O6-H12 179°,0.68
4,C2-C3-C4-C5 -119°; C4-C5-O6-H12 -177°,1.45

### C#CC/C=C\O

conformer,shape,energy above the lowest (kcal/mol)
1,C2-C3-C4-C5 129°; C4-C5-O6-H12 -174°,0.00
2,C2-C3-C4-C5 -106°; C4-C5-O6-H12 6°,0.24

### C=C(CO/C=C/C1CC1)C(=O)O

conformer,shape,energy above the lowest (kcal/mol)
1,C1-C2-C3-O4 -1°; C2-C3-O4-C5 180°; C3-O4-C5-C6 1°; C5-C6-C7-C8 -31°; C1-C2-C10-O11 180°,0.00
2,C1-C2-C3-O4 0°; C2-C3-O4-C5 -180°; C3-O4-C5-C6 0°; C5-C6-C7-C8 102°; C1-C2-C10-O11 1°,0.81
3,C1-C2-C3-O4 -2°; C2-C3-O4-C5 -83°; C3-O4-C5-C6 6°; C5-C6-C7-C8 101°; C1-C2-C10-O11 179°,0.81
4,C1-C2-C3-O4 -4°; C2-C3-O4-C5 -82°; C3-O4-C5-C6 6°; C5-C6-C7-C8 -102°; C1-C2-C10-O11 -179°,0.84
5,C1-C2-C3-O4 109°; C2-C3-O4-C5 175°; C3-O4-C5-C6 1°; C5-C6-C7-C8 29°; C1-C2-C10-O11 165°,1.64

### FC/C=C(/c1cccs1)C1CC1

conformer,shape,energy above the lowest (kcal/mol)
1,F1-C2-C3-C4 -139°; C3-C4-C5-C6 -177°; C3-C4-C10-C11 -46°,0.00
2,F1-C2-C3-C4 -105°; C3-C4-C5-C6 -13°; C3-C4-C10-C11 119°,0.28
3,F1-C2-C3-C4 -140°; C3-C4-C5-C6 22°; C3-C4-C10-C11 -53°,0.83
4,F1-C2-C3-C4 -94°; C3-C4-C5-C6 -36°; C3-C4-C10-C11 31°,3.66